## Geometry of C[C@H]1CC[C@@H](C#N)N[C@H]1C(N)=O, C8H13N3O, computed (isolated molecules, Å, at the energy minimum)

Rotational constants (GHz): 1.473, 0.673, 0.537

25
C[C@H]1CC[C@@H](C#N)N[C@H]1C(N)=O C8H13N3O
H 2.176 0.888 0.931
N -2.635 0.721 -0.922
C 1.281 -0.548 -1.238
C 1.704 -1.049 0.140
C -0.917 -0.451 1.729
N 1.530 -2.436 -3.043
H 1.110 -1.928 0.389
H -0.584 -0.775 2.715
C -1.734 1.520 -0.299
H 1.958 0.268 -1.530
H -0.377 0.198 -2.137
H -3.605 0.971 -0.848
C 0.059 0.573 1.160
H 0.005 1.476 1.769
O -2.019 2.585 0.213
H -0.997 -1.331 1.091
H 2.749 -1.355 0.102
C 1.418 -1.605 -2.247
H -2.381 -0.228 -1.134
H 1.763 -0.298 2.160
C -0.303 1.005 -0.270
H -1.913 -0.023 1.839
N -0.114 -0.106 -1.206
H 0.327 1.867 -0.528
C 1.499 0.061 1.164